Electron affinities of radicals (computed, isolated molecules, 298.15 K, ±0.5 kcal/mol):

{"radical": "C=Cc1cc(C[NH])cc(C(C)(C)C)c1", "anion": "C=Cc1cc(C[NH-])cc(C(C)(C)C)c1", "electron_affinity_kcal_per_mol": 25.0}
{"radical": "CC1C[C](Cc2ccccc2)C(=O)O1", "anion": "CC1C[C-](Cc2ccccc2)C(=O)O1", "electron_affinity_kcal_per_mol": 41.4}
{"radical": "CCCNC(=O)[N]CCO", "anion": "CCCNC(=O)[N-]CCO", "electron_affinity_kcal_per_mol": 63.9}
{"radical": "CCC[N]C(=O)NCCO", "anion": "CCC[N-]C(=O)NCCO", "electron_affinity_kcal_per_mol": 64.7}
{"radical": "COc1ccncc1C([NH])=O", "anion": "COc1ccncc1C([NH-])=O", "electron_affinity_kcal_per_mol": 72.0}
{"radical": "[NH]S(=O)(=O)C1CC(Cl)C1", "anion": "[NH-]S(=O)(=O)C1CC(Cl)C1", "electron_affinity_kcal_per_mol": 81.5}